Calculated enthalpies of isomers of C9H14OS (isolated molecules, 298.15 K, ±2 kJ/mol):

isomer,enthalpy above the lowest of these (kJ/mol)
CC/C=C/C=C/C=C/[S@@](C)=O,35
CS[C@@H](C=O)/C=C/C1CCC1,0
C=CC/C=C/[C@@H](OC=C)SC,55